## Computed bond dissociation enthalpy by substituent (isolated molecules, 298.15 K, ±2 kJ/mol)

substituent,molecule,product,bond dissociation enthalpy (kJ/mol)
isopropyl,CNC(=O)OCC(C)C,[CH2]NC(=O)OCC(C)C + [H],392.7
methyl,CCOC(=O)NC,[CH2]NC(=O)OCC + [H],392.9
tert-butyl,CNC(=O)OCC(C)(C)C,[CH2]NC(=O)OCC(C)(C)C + [H],393.1
benzyl,CNC(=O)OCCc1ccccc1,[CH2]NC(=O)OCCc1ccccc1 + [H],393.1
vinyl,C=CCOC(=O)NC,[CH2]NC(=O)OCC=C + [H],394.2
hydroxy,CNC(=O)OCO,[CH2]NC(=O)OCO + [H],394.8
methoxycarbonyl,CNC(=O)OCC(=O)OC,[CH2]NC(=O)OCC(=O)OC + [H],395.0
acetyl,CNC(=O)OCC(C)=O,[CH2]NC(=O)OCC(C)=O + [H],395.1
fluoro,CNC(=O)OCF,[CH2]NC(=O)OCF + [H],395.6
trifluoromethyl,CNC(=O)OCC(F)(F)F,[CH2]NC(=O)OCC(F)(F)F + [H],395.9
cyano,CNC(=O)OCC#N,[CH2]NC(=O)OCC#N + [H],396.5
nitro,CNC(=O)OC[N+](=O)[O-],[CH2]NC(=O)OC[N+](=O)[O-] + [H],397.7

substituent,molecule,product,bond dissociation enthalpy (kJ/mol)
methylthio,CSCCC(C)C(F)(F)F,CSC[CH]C(C)C(F)(F)F + [H],411.4
tert-butyl,CC(CCC(C)(C)C)C(F)(F)F,CC([CH]CC(C)(C)C)C(F)(F)F + [H],411.6
aminomethyl,CC(CCCN)C(F)(F)F,CC([CH]CCN)C(F)(F)F + [H],412.2
H,CCC(C)C(F)(F)F,C[CH]C(C)C(F)(F)F + [H],414.3
isopropyl,CC(C)CCC(C)C(F)(F)F,CC(C)C[CH]C(C)C(F)(F)F + [H],414.8
phenyl,CC(CCc1ccccc1)C(F)(F)F,CC([CH]Cc1ccccc1)C(F)(F)F + [H],417.7
amino,CC(CCN)C(F)(F)F,CC([CH]CN)C(F)(F)F + [H],418.4
vinyl,C=CCCC(C)C(F)(F)F,C=CC[CH]C(C)C(F)(F)F + [H],418.6
acetyl,CC(=O)CCC(C)C(F)(F)F,CC(=O)C[CH]C(C)C(F)(F)F + [H],418.7
carbamoyl,CC(CCC(N)=O)C(F)(F)F,CC([CH]CC(N)=O)C(F)(F)F + [H],419.2
nitro,CC(CC[N+](=O)[O-])C(F)(F)F,CC([CH]C[N+](=O)[O-])C(F)(F)F + [H],419.9
fluoro,CC(CCF)C(F)(F)F,CC([CH]CF)C(F)(F)F + [H],420.7

substituent,molecule,product,bond dissociation enthalpy (kJ/mol)
dimethylamino,CN(C)CNC(=O)OCC(F)(F)F,CN(C)CN[C]=O + [O]CC(F)(F)F,416.7
vinyl,C=CCNC(=O)OCC(F)(F)F,C=CCN[C]=O + [O]CC(F)(F)F,416.7
H,CNC(=O)OCC(F)(F)F,CN[C]=O + [O]CC(F)(F)F,416.7
carbamoyl,NC(=O)CNC(=O)OCC(F)(F)F,NC(=O)CN[C]=O + [O]CC(F)(F)F,417.2
cyclopropyl,O=C(NCC1CC1)OCC(F)(F)F,O=[C]NCC1CC1 + [O]CC(F)(F)F,417.3
acetyl,CC(=O)CNC(=O)OCC(F)(F)F,CC(=O)CN[C]=O + [O]CC(F)(F)F,417.4
ethyl,CCCNC(=O)OCC(F)(F)F,CCCN[C]=O + [O]CC(F)(F)F,417.7
amino,NCNC(=O)OCC(F)(F)F,NCN[C]=O + [O]CC(F)(F)F,417.9
isopropyl,CC(C)CNC(=O)OCC(F)(F)F,CC(C)CN[C]=O + [O]CC(F)(F)F,418.0
tert-butyl,CC(C)(C)CNC(=O)OCC(F)(F)F,CC(C)(C)CN[C]=O + [O]CC(F)(F)F,418.2
fluoro,O=C(NCF)OCC(F)(F)F,O=[C]NCF + [O]CC(F)(F)F,420.5
benzyl,O=C(NCCc1ccccc1)OCC(F)(F)F,O=[C]NCCc1ccccc1 + [O]CC(F)(F)F,420.9